# Enthalpies of isomers (computed, gas phase, 298.15 K)

## C18H25NO4S (±0.015 eV)

isomer,relative enthalpy (eV)
CCc1c(SC)cc(/C=N/O)cc1C(=O)OC1(CCO)CCCC1,0.000
CCc1c(SC)cc(/C=N\O)cc1C(=O)OC1(CCO)CCCC1,0.074

## C13H18F3N (±0.03 eV)

isomer,relative enthalpy (eV)
CC(C)c1cc(C(C)(C)C)nc(C(F)(F)F)c1,0.000
CC(C)[C@@H](CN)Cc1ccc(C(F)(F)F)cc1,0.324

## C14H18N2O4S (±0.04 eV)

isomer,relative enthalpy (eV)
NC(=O)C(=O)c1ccccc1NS(=O)(=O)C1CCCCC1,0.000
C=C(NC(=O)[C@@H]1CC[C@H](OC)c2ccccc21)S(N)(=O)=O,0.938
C=Cc1cnc(OC(=O)C2CCCCC2)cc1S(N)(=O)=O,0.975
CCOC(=O)c1nnsc1C(=O)CCCC[C@@]12CO[C@@H]1C2,3.824

## C7H15NO2S (±0.02 eV)

isomer,relative enthalpy (eV)
CC(C)(C)CNC(=O)OCS,0.000
CSCNC(=O)OCC(C)C,0.159
CC(C)CNC(=O)[C@@H](S)CO,0.262
CC[C@@H](COC)C(=O)NCS,0.841
C/N=C(/CS(C)(=O)=O)C(C)C,1.500
C=C(C)C[C@@H](CN)S(C)(=O)=O,1.537
C=C(C)[C@@H](CN)CS(C)(=O)=O,1.579
C/N=C(\CC(C)C)S(C)(=O)=O,1.590
CC(C)COC(=N)C[S@@](C)=O,1.643
C=CC[C@@H](CN)CS(C)(=O)=O,1.690
CC(C)CC(=N)OC[S@@](C)=O,1.770
C[S@@](=O)C[C@@H](N=O)C(C)(C)C,3.570

## C16H24N2O2S2 (±0.014 eV)

isomer,relative enthalpy (eV)
O=S(=O)(CCCC[C@@H]1CCCC[C@H]2N[C@@H]12)c1ccc(S)nc1,0.000
O=S(=O)(CCCC[C@@H]1CCCC[C@@H]2N[C@H]12)c1ccc(S)nc1,0.042
O=S(=O)(CCCC[C@@H]1CCCC[C@@H]2N[C@@H]12)c1ccc(S)nc1,0.597
O=S(=O)(CCCC[C@@H]1CCCC[C@H]2N[C@H]12)c1ccc(S)nc1,0.633

## C18H23N3O2S (±0.015 eV)

isomer,relative enthalpy (eV)
CC(=O)[C@@H]1Cc2c1nn(C)c2CNCc1cccc([C@H](S)CO)c1,0.000
CC(=O)[C@@H]1Cc2c1nn(C)c2CNCc1cccc([C@@H](S)CO)c1,0.097

## C9H8N6O (±0.03 eV)

isomer,relative enthalpy (eV)
O=C(Nc1cnnnc1)Nc1ccccn1,0.000
CC(=O)n1nnnc1/N=N/c1ccccc1,1.725

## C8H12N2O2 (±0.02 eV)

isomer,relative enthalpy (eV)
Nc1ccc(CC(N)(O)O)cc1,0.000
NCC(O)(O)c1ccc(N)cc1,0.204
N[C@@](O)(CO)Cc1ccncc1,0.645
N[C@@](O)(CCO)c1ccncc1,0.724
CO[C@@](N)(O)Cc1ccncc1,0.814
CC(=O)OCN(C)/C=C/CC#N,1.336
COC(=O)CN(C)/C=C/CC#N,1.646
CN(C)[C@@H](O)/C=C/C(=O)CC#N,2.057